## Calculated conformers of N#CC/C=C/C=C\C=C\S (gas phase, atoms numbered as in the SMILES, hydrogens last, from a machine-learned potential, ±0.4 kJ/mol)

| conformer | shape | energy above the lowest (kJ/mol) |
| --- | --- | --- |
| 1 | C2-C3-C4-C5 0°; C4-C5-C6-C7 180°; C6-C7-C8-C9 180°; C8-C9-S10-H19 0° | 0.0 |
| 2 | C2-C3-C4-C5 121°; C4-C5-C6-C7 180°; C6-C7-C8-C9 180°; C8-C9-S10-H19 -1° | 5.1 |
| 3 | C2-C3-C4-C5 123°; C4-C5-C6-C7 -180°; C6-C7-C8-C9 180°; C8-C9-S10-H19 -179° | 5.9 |
| 4 | C2-C3-C4-C5 1°; C4-C5-C6-C7 42°; C6-C7-C8-C9 -175°; C8-C9-S10-H19 1° | 14.9 |
| 5 | C2-C3-C4-C5 120°; C4-C5-C6-C7 43°; C6-C7-C8-C9 -175°; C8-C9-S10-H19 0° | 15.1 |